Enthalpies of isomers of C15H14O2, calculated (isolated molecules, 298.15 K, from a machine-learned potential, ±1.1 kJ/mol)

| isomer | ΔH relative to the lowest isomer listed (kJ/mol) |
| --- | --- |
| COc1ccc(/C=C/Oc2ccccc2)cc1 | 2.7 |
| COc1ccc(/C=C\Oc2ccccc2)cc1 | 0.0 |